## Calculated bond dissociation enthalpy by substituent (isolated molecules, 298.15 K, machine-learned potential, ±1.8 kJ/mol)

| substituent | molecule | product | bond dissociation enthalpy (kJ/mol) |
| --- | --- | --- | --- |
| vinyl | C=CCC#CC | C=C[CH]C#CC + [H] | 328.2 |
| formyl | CC#CCC=O | CC#C[CH]C=O + [H] | 342.2 |
| methylthio | CC#CCSC | CC#C[CH]SC + [H] | 344.9 |
| carboxy | CC#CCC(=O)O | CC#C[CH]C(=O)O + [H] | 353.3 |
| methoxycarbonyl | CC#CCC(=O)OC | CC#C[CH]C(=O)OC + [H] | 353.3 |
| nitro | CC#CC[N+](=O)[O-] | CC#C[CH][N+](=O)[O-] + [H] | 360.1 |
| cyclopropyl | CC#CCC1CC1 | CC#C[CH]C1CC1 + [H] | 360.2 |
| acetoxy | CC#CCOC(C)=O | CC#C[CH]OC(C)=O + [H] | 365.0 |
| bromo | CC#CCBr | CC#C[CH]Br + [H] | 368.5 |
| isopropyl | CC#CCC(C)C | CC#C[CH]C(C)C + [H] | 374.0 |
| tert-butyl | CC#CCC(C)(C)C | CC#C[CH]C(C)(C)C + [H] | 375.5 |
| H | CC#CC | [CH2]C#CC + [H] | 379.9 |

| substituent | molecule | product | bond dissociation enthalpy (kJ/mol) |
| --- | --- | --- | --- |
| vinyl | C=Cc1ccc([SiH3])cc1 | C=Cc1[c]cc([SiH3])cc1 + [H] | 468.2 |
| 4-chlorophenyl | [SiH3]c1ccc(-c2ccc(Cl)cc2)cc1 | [SiH3]c1c[c]c(-c2ccc(Cl)cc2)cc1 + [H] | 469.8 |
| methoxy | COc1ccc([SiH3])cc1 | COc1[c]cc([SiH3])cc1 + [H] | 470.0 |
| 4-nitrophenyl | O=[N+]([O-])c1ccc(-c2ccc([SiH3])cc2)cc1 | O=[N+]([O-])c1ccc(-c2[c]cc([SiH3])cc2)cc1 + [H] | 470.2 |
| 4-pyridyl | [SiH3]c1ccc(-c2ccncc2)cc1 | [SiH3]c1c[c]c(-c2ccncc2)cc1 + [H] | 470.2 |
| H | [SiH3]c1ccccc1 | [SiH3]c1c[c]ccc1 + [H] | 470.2 |

| substituent | molecule | product | bond dissociation enthalpy (kJ/mol) |
| --- | --- | --- | --- |
| ethyl | CCCC(C)CC(N)=O | CCCC(C)[CH]C(N)=O + [H] | 394.1 |
| H | CC(C)CC(N)=O | CC(C)[CH]C(N)=O + [H] | 396.4 |
| trifluoromethyl | CC(CC(N)=O)CC(F)(F)F | CC([CH]C(N)=O)CC(F)(F)F + [H] | 396.7 |
| phenyl | CC(CC(N)=O)Cc1ccccc1 | CC([CH]C(N)=O)Cc1ccccc1 + [H] | 396.8 |
| methylthio | CSCC(C)CC(N)=O | CSCC(C)[CH]C(N)=O + [H] | 397.7 |
| acetoxy | CC(=O)OCC(C)CC(N)=O | CC(=O)OCC(C)[CH]C(N)=O + [H] | 398.3 |
| vinyl | C=CCC(C)CC(N)=O | C=CCC(C)[CH]C(N)=O + [H] | 398.6 |
| acetyl | CC(=O)CC(C)CC(N)=O | CC(=O)CC(C)[CH]C(N)=O + [H] | 399.2 |
| ethynyl | C#CCC(C)CC(N)=O | C#CCC(C)[CH]C(N)=O + [H] | 399.9 |
| carboxy | CC(CC(N)=O)CC(=O)O | CC([CH]C(N)=O)CC(=O)O + [H] | 401.0 |
| chloro | CC(CCl)CC(N)=O | CC([CH]C(N)=O)CCl + [H] | 401.7 |
| methoxycarbonyl | COC(=O)CC(C)CC(N)=O | COC(=O)CC(C)[CH]C(N)=O + [H] | 405.5 |